Reaction enthalpies from bond strengths, calculated (gas phase, 298.15 K, bond dissociation enthalpies in kcal/mol, ±0.5 kcal/mol)

CSc1nc(C(C)(C)C)c[nH]1 + F (hydrogen fluoride) → CC(C)(C)F + CSc1ncc[nH]1: ΔH 8.9 kcal/mol
  broken: C-C in CSc1nc(C(C)(C)C)c[nH]1 107.1, F-H in F (hydrogen fluoride) 136.3
  formed: C-F in CC(C)(C)F 116.8, C-H in CSc1ncc[nH]1 117.7